# Effects of one substituent, computed (isolated molecules, 298.15 K, ±2 kJ/mol)

## Bond dissociation enthalpy

| substituent | molecule | product | bond dissociation enthalpy (kJ/mol) |
| --- | --- | --- | --- |
| isopropyl | COC(N)(C#N)CC(C)C | CO[C](C#N)CC(C)C + [NH2] | 314 |
| H | COC(C)(N)C#N | CO[C](C)C#N + [NH2] | 322 |
| fluoromethyl | COC(N)(C#N)CCF | CO[C](C#N)CCF + [NH2] | 323 |
| isopropenyl | C=C(C)CC(N)(C#N)OC | C=C(C)C[C](C#N)OC + [NH2] | 321 |
| ethyl | CCCC(N)(C#N)OC | CCC[C](C#N)OC + [NH2] | 323 |
| amino | COC(N)(C#N)CN | CO[C](C#N)CN + [NH2] | 330 |
| carboxy | COC(N)(C#N)CC(=O)O | CO[C](C#N)CC(=O)O + [NH2] | 329 |

| substituent | molecule | product | bond dissociation enthalpy (kJ/mol) |
| --- | --- | --- | --- |
| acetamido | CC(=O)NCCCO | [CH2]NC(C)=O + [CH2]CO | 355 |
| 2-thienyl | OCCCc1cccs1 | [CH2]CO + [CH2]c1cccs1 | 317 |
| trifluoromethyl | OCCCC(F)(F)F | [CH2]CO + [CH2]C(F)(F)F | 392 |
| acetoxy | CC(=O)OCCCO | [CH2]OC(C)=O + [CH2]CO | 388 |
| formyl | O=CCCCO | [CH2]C=O + [CH2]CO | 350 |
| carboxymethyl | O=C(O)CCCCO | [CH2]CC(=O)O + [CH2]CO | 383 |
| vinyl | C=CCCCO | [CH2]C=C + [CH2]CO | 315 |
| aminomethyl | NCCCCO | [CH2]CN + [CH2]CO | 387 |
| methylthio | CSCCCO | [CH2]SC + [CH2]CO | 348 |
| chloro | OCCCCl | [CH2]CO + [CH2]Cl | 375 |
| nitro | O=[N+]([O-])CCCO | [CH2][N+](=O)[O-] + [CH2]CO | 383 |
| tert-butyl | CC(C)(C)CCCO | [CH2]C(C)(C)C + [CH2]CO | 372 |

## Proton affinity

| substituent | molecule | product | proton affinity (kJ/mol) |
| --- | --- | --- | --- |
| chloro | NCc1ccc(Cl)nn1 | NCc1ccc(Cl)n[nH+]1 | 945 |
| methylsulfonyl | CS(=O)(=O)c1ccc(CN)nn1 | CS(=O)(=O)c1ccc(CN)[nH+]n1 | 929 |
| hydroxy | NCc1ccc(O)nn1 | NCc1ccc(O)n[nH+]1 | 963 |
| bromo | NCc1ccc(Br)nn1 | NCc1ccc(Br)n[nH+]1 | 947 |
| methylthio | CSc1ccc(CN)nn1 | CSc1ccc(CN)[nH+]n1 | 979 |
| ethyl | CCc1ccc(CN)nn1 | CCc1ccc(CN)[nH+]n1 | 983 |
| vinyl | C=Cc1ccc(CN)nn1 | C=Cc1ccc(CN)[nH+]n1 | 977 |
| H | NCc1cccnn1 | NCc1cccn[nH+]1 | 965 |
| hydroxymethyl | NCc1ccc(CO)nn1 | NCc1ccc(CO)n[nH+]1 | 972 |
| ethynyl | C#Cc1ccc(CN)nn1 | C#Cc1ccc(CN)[nH+]n1 | 962 |
| tert-butyl | CC(C)(C)c1ccc(CN)nn1 | CC(C)(C)c1ccc(CN)[nH+]n1 | 988 |
| cyclopropyl | NCc1ccc(C2CC2)nn1 | NCc1ccc(C2CC2)n[nH+]1 | 986 |